# Geometry, computed (gas phase, Å, at the energy minimum)

22
C8H8FN3O2
H 2.5770 2.3620 1.2088
C -0.4500 -1.5871 0.2907
C 1.2935 0.7121 0.8279
F 2.8393 -1.4307 3.0983
O -2.6650 2.5598 -3.4437
H -1.9433 -2.9161 -0.4578
O 0.6008 -1.6604 1.2582
C -0.2387 1.8202 -0.9868
C 2.4173 -0.4611 2.3112
H -0.4326 -3.7121 0.0036
H -0.0228 -1.3433 -0.6839
C 0.4641 1.3004 -0.1484
N 2.3129 1.4169 1.4100
C 1.3377 -0.5507 1.4138
N 3.0049 0.7121 2.3122
H -0.9001 3.4869 -2.2138
C -1.0587 2.4432 -1.9615
H -1.5542 -3.1550 1.2509
H -3.3230 1.9592 -3.8015
H -1.1396 -0.7887 0.5704
C -1.1363 -2.9274 0.2728
N -1.9831 1.7598 -2.5315
SMILES: CCOc1c(F)n[nH]c1C#C/C=N/O

22
C8H8FN3O2
N -2.7934 2.6967 -0.0521
C 1.2718 0.5662 0.4692
H 3.2532 1.3713 0.3057
C -0.4767 -1.5643 -0.5353
H 0.4278 0.5602 1.1601
H -4.0895 1.4042 -0.8504
C -2.1843 0.4224 -0.5160
H -1.4085 3.6720 0.6939
H 2.0987 2.4125 1.1487
H 0.9193 0.9493 -0.4899
N 0.1680 -3.7052 -0.8912
C 1.1798 -3.0076 -0.4306
O -1.4763 2.7619 0.3948
C 0.8671 -1.6593 -0.1798
N -0.8319 -2.8195 -0.9515
H -1.7339 -3.1093 -1.2772
C -3.0793 1.5218 -0.4872
C -1.3978 -0.4995 -0.5270
H 2.7578 0.9846 1.9578
F 2.3574 -3.5684 -0.2400
O 1.7520 -0.7720 0.2943
C 2.4189 1.3820 1.0036
SMILES: CCOc1c(F)n[nH]c1C#C/C=N\O

30
C9H15N2O2PS
H -3.9771 1.9180 -2.0733
C 0.9886 0.2052 0.9898
H -1.4918 0.5243 -3.5786
S 2.3091 -2.0027 1.9073
H -0.2162 0.0086 3.3497
N 1.2677 -2.9399 1.0739
H 1.0879 -2.5793 0.1470
H -0.0795 1.8496 -2.3466
H -0.9928 -0.6188 1.0365
H 2.1878 2.2085 -1.4670
C 1.8813 1.0033 0.2788
C -3.0098 1.9632 -1.5730
H 0.4203 -3.1171 1.5969
H -3.0357 -0.3456 -3.5559
H 0.6923 -1.1989 3.9957
H -3.1464 2.4596 -0.6137
H -2.3247 2.5518 -2.1838
C -0.2971 0.0010 0.4856
O 2.5133 -2.6290 3.1744
C 1.4375 -0.4574 2.2627
H -1.5560 -1.1752 -3.0724
C 0.2085 1.3831 -1.4132
C -2.0812 -0.2216 -3.0446
H 2.2211 0.1477 2.7330
P -2.4092 0.2478 -1.2978
C 1.4903 1.5907 -0.9190
O 3.3958 -1.6993 1.0365
C -0.7021 0.5840 -0.7168
N 0.3339 -0.8119 3.1325
H 2.8844 1.1503 0.6556
SMILES: CP(C)c1cccc([C@@H](N)S(N)(=O)=O)c1